**Isomers (computed, gas phase, 298.15 K)**

C17H24N2O2S (±1.3 kJ/mol):

| isomer | relative enthalpy (kJ/mol) |
| --- | --- |
| CS[C@]1(C(=O)OC2CCCC2)CC[C@@H](Cc2ccnnc2)C1 | 0 |
| CS[C@]1(C(=O)OC2CCCC2)CC[C@H](Cc2ccnnc2)C1 | 1 |

C5H11NO (±1.4 kJ/mol):

| isomer | relative enthalpy (kJ/mol) |
| --- | --- |
| CC/N=C(\C)OC | 0 |
| CN1CC[C@H](O)C1 | 1 |
| CN[C@H]1CCOC1 | 34 |
| N[C@H](CO)C1CC1 | 50 |
| CN(C)/C=C/CO | 63 |

C11H14F2O2 (±3 kJ/mol):

| isomer | relative enthalpy (kJ/mol) |
| --- | --- |
| O[C@H](Cc1ccccc1)[C@H](O)CC(F)F | 0 |
| CO[C@](O)(CC(F)F)c1ccc(C)cc1 | 12 |
| CO[C@](O)(Cc1ccc(C)cc1)C(F)F | 25 |
| CCOc1cc(CCO)ccc1C(F)F | 50 |

C6H10N2 (±1.5 kJ/mol):

| isomer | relative enthalpy (kJ/mol) |
| --- | --- |
| NCC1C=CNC=C1 | 0 |
| CC(=[N+]=[N-])C1CCC1 | 151 |